Isomers (computed, gas phase, 298.15 K)

**C16H11NO2 (±0.04 eV)**

isomer	relative enthalpy (eV)
O=C(Oc1ccc2ncccc2c1)c1ccccc1	0.000
O=C(Oc1cnc2ccccc2c1)c1ccccc1	0.035
O=C(Oc1cncc2ccccc12)c1ccccc1	0.081
O=C(Oc1cccc2ccccc12)c1ccccn1	0.150
O=C(Oc1ccccc1)c1ccnc2ccccc12	0.155

**C12H14O3 (±0.011 eV)**

isomer	relative enthalpy (eV)
O=C(O)[C@H]1CCC[C@@H](c2ccccc2)O1	0.000
O=C(O)[C@H]1CCC[C@H](c2ccccc2)O1	0.016

**C7H13BrSi (±0.018 eV)**

isomer	relative enthalpy (eV)
C[Si](C)(C)/C=C/C=C\Br	0.000
C#CC[C@H](Br)[Si](C)(C)C	0.622
C#C[C@H](Br)C[Si](C)(C)C	0.681

**C3H5BClNO3 (±0.018 eV)**

isomer	relative enthalpy (eV)
O=C1N[C@H](Cl)[C@H]1B(O)O	0.000
N#C[C@](O)(Cl)CB(O)O	0.254